# Isomers (calculated, gas phase, 298.15 K, from a machine-learned potential, ±1.3 kJ/mol)

## C13H18FN6OP

isomer: ΔH relative to the lowest isomer listed (kJ/mol)
- C#C/C(=N/O)n1nnc([C@H](C)[C@H](N(C)CF)P(C)C)c1C#N: 10
- C#C/C(=N/O)n1nnc([C@H](C)[C@@H](N(C)CF)P(C)C)c1C#N: 9
- C#C/C(=N\O)n1nnc([C@H](C)[C@H](N(C)CF)P(C)C)c1C#N: 8
- C#C/C(=N\O)n1nnc([C@H](C)[C@@H](N(C)CF)P(C)C)c1C#N: 0

## C9H15N5O5S2

- NNCO[C@H]1NCO[C@H]2SCO[C@@]21S(=O)(=O)c1ncc[nH]1: 52
- NNCO[C@H]1NCO[C@@H]2SCO[C@@]12S(=O)(=O)c1ncc[nH]1: 33
- NNCO[C@H]1NCO[C@H]2SCO[C@]21S(=O)(=O)c1ncc[nH]1: 26
- NNCO[C@H]1NCO[C@@H]2SCO[C@]12S(=O)(=O)c1ncc[nH]1: 0